## Reaction enthalpies from bond strengths, computed (gas phase, 298.15 K, bond dissociation enthalpies in kcal/mol, ±0.5 kcal/mol)

CC(C)CC=CO + [H][H] (hydrogen) → O (water) + C=CCC(C)C; broken O-C in CC(C)CC=CO 109.3, H-H in [H][H] (hydrogen) 104.1; formed O-H in O (water) 118.6, C-H in C=CCC(C)C 111.1; ΔH 213.4 - 229.7 = -16.3 kcal/mol

CC(CN)CCC=O + ClCl (chlorine) → CC(Cl)CCC=O + NCCl; broken C-C in CC(CN)CCC=O 80.9, Cl-Cl in ClCl (chlorine) 57.8; formed C-Cl in CC(Cl)CCC=O 86.3, C-Cl in NCCl 81.9; ΔH 138.7 - 168.2 = -29.5 kcal/mol

CCC(Cl)C1CC1 + OO (hydrogen peroxide) → OCCC(Cl)C1CC1 + O (water); broken C-H in CCC(Cl)C1CC1 101.7, O-O in OO (hydrogen peroxide) 50.1; formed C-O in OCCC(Cl)C1CC1 95.1, H-O in O (water) 118.6; ΔH 151.8 - 213.7 = -61.9 kcal/mol

CC1CCC(Cl)CC1 + CCl (chloromethane) → CC1CCC(C)CC1 + ClCl (chlorine); broken C-Cl in CC1CCC(Cl)CC1 86.4, C-Cl in CCl (chloromethane) 83.6; formed C-C in CC1CCC(C)CC1 89.3, Cl-Cl in ClCl (chlorine) 57.8; ΔH 170.0 - 147.1 = 22.9 kcal/mol